# Geometry (computed, isolated molecules, Å, at the energy minimum)

27
C11H7F3N4O2
H 2.106 4.157 1.933
C 0.913 3.181 0.439
O 2.572 -0.606 -1.624
N -3.119 -3.375 0.713
C -2.262 -2.489 1.240
N -2.881 -3.652 -0.584
N 2.876 2.301 1.501
C -1.386 -2.154 0.225
F -0.816 3.131 -1.647
C 1.680 0.990 -0.124
C -0.295 -1.186 0.374
C 2.726 1.197 0.773
F -1.409 1.242 -0.814
H -2.313 -2.153 2.259
C 1.671 -0.301 -0.877
F 0.020 1.306 -2.422
H -3.888 -3.829 1.171
O -0.163 -0.485 1.352
N 0.583 -1.148 -0.709
H 0.580 -1.925 -1.351
H 3.469 0.422 0.907
C -0.366 1.924 -1.301
H -1.439 -2.936 -1.891
H 0.232 4.008 0.316
C 0.763 2.022 -0.307
C -1.826 -2.911 -0.886
C 1.971 3.266 1.335
SMILES: O=C(NC(=O)c1cnccc1C(F)(F)F)c1cn[nH]c1

17
C4H3FN4O5
C 1.855 -1.098 -2.276
O -2.768 1.522 3.133
O -0.148 1.863 -0.427
C -0.555 1.085 0.388
F 0.947 -1.792 -3.013
C 0.544 -1.049 -0.330
N -1.973 0.737 2.391
N -2.733 2.824 2.583
O 2.790 -1.907 -1.748
H 2.334 -2.530 -1.164
N -1.974 2.803 1.592
N -0.254 -0.263 0.488
C -1.498 1.514 1.466
H 2.325 -0.349 -2.900
O 0.683 -2.227 -0.111
O 1.103 -0.354 -1.315
H -0.678 -0.780 1.244
SMILES: O=C(NC(=O)c1nnon1)O[C@@H](O)F

31
C10H10F3N5O3
O -0.255 2.461 -1.628
C 3.720 -2.431 -1.249
H -2.841 0.594 3.119
H -2.734 -1.009 2.367
H -2.317 2.489 1.798
H -4.225 -0.392 0.609
C -1.572 0.584 1.379
N 2.455 -1.320 0.022
C 4.698 -3.486 -1.676
F 4.968 -3.382 -2.969
F 5.836 -3.373 -0.996
C 1.601 0.266 -1.661
C 0.040 1.853 -0.637
F 4.204 -4.701 -1.444
C -2.735 0.061 2.177
C -0.531 2.191 0.729
H -3.993 2.381 -0.002
N 2.425 -0.865 -1.233
O 1.585 0.597 -2.800
O -0.258 1.156 1.726
H -0.156 3.164 1.039
N 3.206 -1.535 -2.064
N 0.937 0.783 -0.585
H 1.072 0.364 0.329
H -4.721 0.885 1.699
C -2.040 1.920 0.909
N 3.278 -2.322 0.028
C -3.296 1.561 0.149
C -3.871 0.480 1.156
H -3.074 1.114 -0.818
H -1.405 -0.087 0.526
SMILES: O=C(NC(=O)n1nnc(C(F)(F)F)n1)[C@@H]1O[C@H]2CCC[C@@H]21

39
C11H15F3N6O4
C -1.524 1.413 1.403
N -3.723 0.639 2.256
C -0.756 0.167 1.805
H -4.260 -1.366 -0.447
C -3.772 -1.128 0.502
N 2.496 0.728 0.336
F 5.193 -2.205 -4.416
H -0.847 2.265 1.478
C -2.748 1.722 2.248
O 1.712 -0.675 -1.339
H 3.312 1.270 0.579
C -2.266 -1.339 0.345
H -3.963 1.004 0.182
C 1.438 0.835 1.253
O 0.408 0.091 0.916
N 4.807 0.985 -0.939
H -1.802 1.324 0.352
N 5.510 0.162 -2.838
O 1.553 1.547 2.217
H -2.120 -2.356 -0.021
H -4.145 -1.846 1.237
C 2.537 0.019 -0.829
F 4.375 -0.473 -5.389
H -2.442 1.900 3.280
C -4.238 0.258 0.936
N 3.819 0.210 -1.468
C -1.459 -1.169 1.640
H -0.679 -1.930 1.694
H -3.173 2.662 1.868
H -2.113 -1.308 2.498
H -5.328 0.250 0.971
O 3.557 -1.074 -3.401
H -1.865 -0.691 -0.438
H -0.377 0.270 2.821
C 4.101 -1.492 -4.601
F 3.181 -2.243 -5.163
H -4.489 0.898 2.860
C 4.299 -0.272 -2.635
N 5.790 0.946 -1.754
SMILES: O=C(NC(=O)n1nnnc1OC(F)(F)F)O[C@@H]1CCCCNCC1

41
C12H19N7O3
H 1.035 2.718 4.611
H 1.603 2.091 0.396
H 1.429 0.133 -1.025
O -4.548 0.423 -4.103
C 0.463 -1.472 -1.779
C 0.382 0.768 3.935
H -1.132 0.682 2.441
N -0.326 -1.283 2.641
H 1.726 -0.015 1.742
N -2.411 0.484 -4.202
H 2.408 -2.402 -2.349
H -0.389 2.747 3.589
H -0.047 2.341 0.959
H -1.202 -1.570 3.052
C 0.587 2.271 3.722
O -2.330 -1.776 -1.367
N -4.130 -0.368 -3.094
N 1.573 -1.328 -3.900
C -0.179 0.172 2.661
H 1.538 3.648 2.357
H 0.034 -2.390 -1.376
C 0.752 0.421 1.489
H 2.573 -1.303 -5.468
C 0.123 -0.462 0.426
N -0.607 -0.795 -2.501
C -1.906 -1.052 -2.244
H 2.470 2.199 2.686
C 1.458 2.570 2.500
H 0.575 -2.450 1.118
H -0.800 0.021 0.074
H -0.288 0.590 4.779
H -0.365 -0.274 -3.330
N -3.434 0.935 -4.770
C -0.234 -1.723 1.229
H -1.159 -2.176 0.875
C -2.833 -0.323 -3.165
C 1.583 -1.805 -2.722
H 1.331 0.277 4.163
N 1.036 -0.735 -0.677
O 2.718 -1.694 -4.604
C 0.921 1.905 1.229
SMILES: O=C(N[C@@H](/C=N/O)N[C@H]1CN[C@H]2CCCC[C@@H]21)c1nnon1